Calculated reaction energies (isolated molecules, 298.15 K, ±0.03 eV):

reaction	type	heat of reaction (eV)
Nc1cc[nH]c(=O)c1 + nitric acid, O[N+](=O)[O-] ⇌ Nc1cc[nH]c(=O)c1[N+](=O)[O-] + water, O	nitration of the aromatic ring with nitric acid	-1.188
O=Cc1cc[nH]c(=O)c1 + hydrogen peroxide, OO ⇌ O=C(O)c1cc[nH]c(=O)c1 + water, O	oxidation of the C(=O)-H group with hydrogen peroxide	-3.748